Calculated geometry and vibrations (gas phase, Å, at the energy minimum)

N#CCCC(=O)C[C@H]1CO1, C7H9NO2:

Vibrational wavenumbers, cm⁻¹: 41, 58, 81, 102, 136, 171, 248, 333, 365, 383, 421, 525, 539, 665, 778, 788, 854, 869, 913, 948, 976, 1027, 1068, 1082, 1100, 1146, 1170, 1179, 1196, 1237, 1298, 1305, 1317, 1353, 1409, 1443, 1463, 1478, 1485, 1536, 1772, 2300, 3046, 3058, 3082, 3093, 3116, 3125, 3130, 3143, 3225
Zero-point energy: 95.2 kcal/mol
Entropy at 298.15 K (vibrations below 60 cm^-1 counted as 60): 425.0 J/(mol K)
Rotational constants (GHz): 2.817, 0.650, 0.608

19
N#CCCC(=O)C[C@H]1CO1
H 1.5623 -2.0929 0.0341
C -0.9575 0.0426 0.8582
H -1.0413 -0.4766 1.8162
H 2.8685 0.7044 -2.2866
H -2.8705 -0.5686 0.0638
H 1.4017 -0.9865 1.4110
N -3.7329 1.7878 1.9660
C -2.3334 0.3521 0.2833
H 3.2275 -0.0672 0.0490
H -2.2342 0.8922 -0.6566
C 2.2182 -0.0935 -0.3453
C 1.2937 -1.0792 0.3297
C -0.1421 -0.8162 -0.0748
O 1.6667 1.2015 -0.6038
C -3.1258 1.1558 1.2121
H -0.3939 0.9574 1.0486
C 2.0158 0.3609 -1.7168
O -0.5967 -1.2561 -1.1078
H 1.1739 -0.0179 -2.2802

N#CCCC(=O)CCF, C6H8FNO:

Vibrational wavenumbers, cm⁻¹: 24, 66, 78, 107, 131, 213, 259, 358, 366, 416, 522, 532, 636, 772, 837, 870, 946, 962, 1024, 1054, 1077, 1103, 1157, 1187, 1242, 1272, 1305, 1319, 1374, 1414, 1418, 1463, 1474, 1479, 1523, 1776, 2300, 3044, 3064, 3076, 3084, 3085, 3122, 3130, 3139
Zero-point energy: 84.1 kcal/mol
Entropy at 298.15 K (vibrations below 60 cm^-1 counted as 60): 414.0 J/(mol K)
Rotational constants (GHz): 3.285, 0.726, 0.652

17
N#CCCC(=O)CCF
C 1.1852 -1.4257 1.1546
O 1.1828 -0.2497 -1.3254
H 0.2855 2.3063 -1.8497
H -0.3722 0.0840 1.3186
C -0.6506 2.1389 -1.3206
H -1.1581 0.3403 -2.3365
H -1.9272 0.5179 -0.7456
C 0.9634 -2.0176 2.4723
H 2.0141 -0.7232 1.2149
H -1.4436 2.7373 -1.7639
H -0.9129 -1.4123 0.5997
C -1.0071 0.6694 -1.3083
H 1.4865 -2.2074 0.4597
N 0.7587 -2.4768 3.5132
C -0.0669 -0.7224 0.6479
F -0.4782 2.5697 -0.0092
C 0.1406 -0.1287 -0.7216

N#CCCC(=O)CCN, C6H10N2O:

Vibrational wavenumbers, cm⁻¹: 33, 60, 81, 102, 148, 208, 287, 302, 329, 365, 442, 470, 526, 659, 734, 824, 853, 891, 944, 955, 991, 1042, 1084, 1109, 1123, 1177, 1202, 1250, 1301, 1322, 1356, 1389, 1416, 1433, 1445, 1467, 1479, 1508, 1659, 1768, 2299, 3012, 3032, 3051, 3079, 3084, 3091, 3093, 3131, 3513, 3597
Zero-point energy: 99.7 kcal/mol
Entropy at 298.15 K (vibrations below 60 cm^-1 counted as 60): 419.7 J/(mol K)
Rotational constants (GHz): 5.692, 0.606, 0.580

19
N#CCCC(=O)CCN
C -0.0467 -0.1873 -0.1520
H -1.9885 -2.0222 0.5256
C 1.6927 0.8664 -1.6460
C -0.4906 -0.6328 1.2243
H 2.7478 1.1352 -1.6741
H 1.5280 0.0929 -2.4024
H -2.6015 -0.4163 0.8353
H 2.0303 -0.5544 -0.0486
O -0.8059 -0.2253 -1.0970
H -0.4090 0.2185 1.9032
H 0.2093 -1.3832 1.5968
C -1.9146 -1.1750 1.2050
N 0.9061 2.0758 -1.8721
H 1.2529 2.5722 -2.6809
H -0.0498 1.8151 -2.0759
N -2.6544 -1.9221 3.6021
C -2.3411 -1.5962 2.5382
H 1.5568 1.0449 0.4956
C 1.3783 0.2939 -0.2772

N#CCCC(=O)COC(F)(F)F, C6H6F3NO2:

Vibrational wavenumbers, cm⁻¹: 32, 44, 49, 72, 101, 112, 206, 248, 266, 363, 374, 439, 454, 505, 533, 578, 622, 650, 679, 744, 834, 866, 925, 962, 1068, 1074, 1107, 1171, 1191, 1202, 1244, 1313, 1315, 1326, 1335, 1389, 1416, 1459, 1479, 1484, 1782, 2300, 3059, 3084, 3086, 3101, 3131, 3147
Zero-point energy: 77.1 kcal/mol
Entropy at 298.15 K (vibrations below 60 cm^-1 counted as 60): 462.3 J/(mol K)
Rotational constants (GHz): 1.552, 0.471, 0.395

18
N#CCCC(=O)COC(F)(F)F
F 0.7947 -2.2529 0.5631
H -1.8084 -1.7943 0.1285
C 0.6805 1.7106 -1.5110
O -0.6467 -0.9526 1.6516
C 1.8345 2.5580 -1.2168
H 1.1397 0.2137 -0.0095
C 0.0782 -2.0819 1.6842
C -0.8870 -0.0110 -0.6140
F 0.9047 -2.0156 2.7057
H 0.9130 1.0796 -2.3667
F -0.6822 -3.1695 1.8177
C -1.5022 -0.8242 0.5132
N 2.7483 3.2183 -0.9613
H 0.0810 1.4671 0.5670
C 0.3080 0.8534 -0.3069
H -2.3874 -0.2957 0.8611
O -1.4120 -0.0444 -1.7017
H -0.1567 2.3413 -1.8042

N#CCCC(=O)COc1ccccc1, C11H11NO2:

Vibrational wavenumbers, cm⁻¹: 28, 37, 52, 76, 97, 107, 192, 243, 275, 279, 364, 377, 419, 450, 513, 519, 543, 563, 614, 636, 705, 745, 766, 800, 835, 837, 905, 923, 962, 982, 1001, 1014, 1045, 1064, 1077, 1102, 1112, 1169, 1173, 1195, 1199, 1256, 1290, 1316, 1320, 1334, 1362, 1378, 1413, 1456, 1478, 1484, 1494, 1534, 1639, 1652, 1777, 2300, 3054, 3056, 3082, 3094, 3111, 3129, 3188, 3194, 3206, 3211, 3216
Zero-point energy: 124.4 kcal/mol
Entropy at 298.15 K (vibrations below 60 cm^-1 counted as 60): 480.6 J/(mol K)
Rotational constants (GHz): 0.952, 0.412, 0.346

25
N#CCCC(=O)COc1ccccc1
C -1.5537 -1.2701 -0.2734
H 3.2517 2.7077 -1.4447
O -2.4582 -1.3293 -1.0744
H -0.1249 -2.2293 -1.5479
C 1.6388 1.3467 -1.8237
C -3.0413 1.0935 2.2963
N -3.0806 1.7148 3.2702
H 1.2869 1.8768 -2.6972
C -1.6286 -0.4345 0.9798
O 0.8301 -1.6256 0.2049
C 0.9653 0.1937 -1.4169
C 1.4151 -0.4915 -0.2930
H -0.5014 -3.0963 -0.0549
H 4.0310 1.4726 0.5617
H 2.8437 -0.5796 1.2914
H -0.7960 0.2709 0.9843
H -3.1016 0.9445 0.2146
C 2.7394 1.8132 -1.1229
C 3.1761 1.1179 0.0040
H -3.7882 -0.4183 1.0662
H -1.4673 -1.0872 1.8405
H 0.1095 -0.1435 -1.9825
C -2.9642 0.2928 1.0756
C 2.5203 -0.0283 0.4205
C -0.3018 -2.1118 -0.4783

N#CCCC(=O)C[SiH3], C5H9NOSi:

Vibrational wavenumbers, cm⁻¹: 41, 65, 78, 104, 138, 161, 247, 365, 366, 518, 520, 524, 547, 666, 713, 802, 838, 890, 940, 957, 964, 969, 1022, 1048, 1097, 1149, 1201, 1216, 1311, 1320, 1406, 1452, 1466, 1479, 1760, 2252, 2270, 2283, 2300, 3046, 3059, 3084, 3086, 3126, 3131
Zero-point energy: 80.0 kcal/mol
Entropy at 298.15 K (vibrations below 60 cm^-1 counted as 60): 418.4 J/(mol K)
Rotational constants (GHz): 3.677, 0.694, 0.630

17
N#CCCC(=O)C[SiH3]
N 1.8792 -3.6634 1.3968
H -0.5869 1.8544 1.8477
C -0.3109 0.1045 -0.8160
C 0.1841 -2.2062 0.0353
C 0.6523 -0.7578 -0.0272
O -1.2723 -0.3762 -1.3766
H -0.3685 1.9936 -1.7789
Si -0.9672 2.4542 0.5532
H -2.4157 2.2976 0.3471
H 0.7630 -0.3375 0.9748
H -0.6015 3.8812 0.5496
C 1.1210 -3.0326 0.7941
H -0.7991 -2.2670 0.4984
H 0.0822 -2.6129 -0.9690
C -0.0306 1.5778 -0.8304
H 1.6368 -0.6876 -0.4947
H 1.0342 1.7776 -0.7040